Calculated bond dissociation enthalpy by substituent (isolated molecules, 298.15 K, ±2 kJ/mol)

substituent: molecule | product | bond dissociation enthalpy (kJ/mol)
methoxy: COc1ccc(N(C)C)nc1 | COc1[c]nc(N(C)C)cc1 + [H] | 440.8
methyl: Cc1ccc(N(C)C)nc1 | Cc1[c]nc(N(C)C)cc1 + [H] | 445.3
aminomethyl: CN(C)c1ccc(CN)cn1 | CN(C)c1ccc(CN)[c]n1 + [H] | 445.5
fluoro: CN(C)c1ccc(F)cn1 | CN(C)c1ccc(F)[c]n1 + [H] | 450.1
carboxy: CN(C)c1ccc(C(=O)O)cn1 | CN(C)c1ccc(C(=O)O)[c]n1 + [H] | 450.1